Computed bond dissociation enthalpies (gas phase, 298.15 K, machine-learned potential, ±0.5 kcal/mol)

CC(=O)OC(C[N+](=O)[O-])OC(F)(F)F

bond: radicals formed; bond dissociation enthalpy (kcal/mol)
- C-F: CC(=O)OC(C[N+](=O)[O-])O[C](F)F + fluorine atom, [F]; 129.0
- C-O: CC(=O)OC([O])C[N+](=O)[O-] + F[C](F)F; 101.7
- C-H: CC(=O)O[C](C[N+](=O)[O-])OC(F)(F)F + hydrogen atom, [H]; 101.2
- C-H: CC(=O)OC([CH][N+](=O)[O-])OC(F)(F)F + hydrogen atom, [H]; 100.9
- C-O: acetyl radical, C[C]=O + [O]C(C[N+](=O)[O-])OC(F)(F)F; 99.6
- C-H: [CH2]C(=O)OC(C[N+](=O)[O-])OC(F)(F)F + hydrogen atom, [H]; 98.8
- C-C: methyl radical, [CH3] + O=[C]OC(C[N+](=O)[O-])OC(F)(F)F; 97.5
- C-O: CC(=O)O[CH]C[N+](=O)[O-] + [O]C(F)(F)F; 96.8
- C-C: CC(=O)O[CH]OC(F)(F)F + [CH2][N+](=O)[O-]; 90.7
- C-O: CC([O])=O + O=[N+]([O-])C[CH]OC(F)(F)F; 89.1
- C-N: [CH2]C(OC(C)=O)OC(F)(F)F + O=[N+][O-]; 59.8

N#Cc1ccc(CC(O)CO)cc1

- C-C: [C]#N + OCC(O)Cc1cc[c]cc1; 133.7
- C-H: N#Cc1[c]cc(CC(O)CO)cc1 + hydrogen atom, [H]; 114.5
- C-H: N#Cc1c[c]c(CC(O)CO)cc1 + hydrogen atom, [H]; 113.4
- O-H: N#Cc1ccc(CC([O])CO)cc1 + hydrogen atom, [H]; 106.9
- O-H: N#Cc1ccc(CC(O)C[O])cc1 + hydrogen atom, [H]; 106.2
- C-C: N#Cc1cc[c]cc1 + [CH2]C(O)CO; 104.5
- C-O: N#Cc1ccc(C[CH]CO)cc1 + hydroxyl radical, [OH]; 97.5
- C-O: [CH2]C(O)Cc1ccc(C#N)cc1 + hydroxyl radical, [OH]; 96.4
- C-H: N#Cc1ccc(CC(O)[CH]O)cc1 + hydrogen atom, [H]; 95.2
- C-H: N#Cc1ccc(C[C](O)CO)cc1 + hydrogen atom, [H]; 94.2
- C-H: N#Cc1ccc([CH]C(O)CO)cc1 + hydrogen atom, [H]; 89.0
- C-C: N#Cc1ccc(C[CH]O)cc1 + [CH2]O; 85.7
- C-C: [CH2]c1ccc(C#N)cc1 + O[CH]CO; 74.1

N#CCC(=O)NCBr

- C-C: [C]#N + [CH2]C(=O)NCBr; 115.1
- N-H: N#CCC(=O)[N]CBr + hydrogen atom, [H]; 112.1
- C-N: N#CC[C]=O + [NH]CBr; 99.6
- C-N: N#CCC([NH])=O + [CH2]Br; 98.3
- C-H: N#CCC(=O)N[CH]Br + hydrogen atom, [H]; 96.1
- C-H: N#C[CH]C(=O)NCBr + hydrogen atom, [H]; 91.5
- C-C: [CH2]C#N + O=[C]NCBr; 80.8
- C-Br: [CH2]NC(=O)CC#N + bromine atom, [Br]; 63.6

CC(=O)c1cc(N)no1

- C-H: CC(=O)c1[c]c(N)no1 + hydrogen atom, [H]; 122.2
- C-N: CC(=O)c1c[c]no1 + amino radical, [NH2]; 110.9
- C-C: acetyl radical, C[C]=O + Nc1c[c]on1; 102.9
- C-H: [CH2]C(=O)c1cc(N)no1 + hydrogen atom, [H]; 95.8
- N-H: CC(=O)c1cc([NH])no1 + hydrogen atom, [H]; 95.8
- C-C: methyl radical, [CH3] + Nc1cc([C]=O)on1; 88.7